## Computed electron affinities of radicals (gas phase, 298.15 K, from a machine-learned potential, ±2 kJ/mol)

radical	anion	electron affinity (kJ/mol)
[O]CCSCC1CCC1	[O-]CCSCC1CCC1	217